Vibrations (calculated, gas phase, harmonic)

CCCO[C@@H](CC#N)O[C@]1(Cl)CN[C@](C)(C(F)(F)F)S1, C11H16ClF3N2O2S:

Vibrational wavenumbers, cm⁻¹: 22, 27, 46, 60, 70, 75, 86, 108, 132, 134, 155, 166, 193, 222, 228, 244, 259, 272, 298, 314, 331, 353, 360, 366, 374, 402, 424, 448, 459, 510, 528, 534, 575, 589, 602, 631, 669, 699, 726, 772, 808, 835, 857, 888, 924, 939, 962, 1002, 1007, 1052, 1069, 1075, 1100, 1109, 1118, 1126, 1154, 1158, 1181, 1204, 1205, 1214, 1247, 1253, 1273, 1301, 1314, 1329, 1352, 1353, 1382, 1397, 1409, 1417, 1418, 1431, 1467, 1486, 1497, 1498, 1502, 1503, 1512, 1513, 1520, 2305, 3025, 3032, 3043, 3046, 3055, 3074, 3081, 3095, 3109, 3119, 3138, 3138, 3142, 3150, 3157, 3535
Zero-point energy: 173.1 kcal/mol
Entropy at 298.15 K (vibrations below 60 cm^-1 counted as 60): 635.5 J/(mol K)
Rotational constants (GHz): 0.522, 0.161, 0.149

CCCO[C@@H](CN)C[C@@H]1CCCC[C@@H](SC)C1, C14H29NOS:

Vibrational wavenumbers, cm⁻¹: 20, 24, 47, 53, 75, 86, 92, 103, 121, 149, 163, 178, 194, 223, 237, 252, 267, 276, 291, 301, 321, 328, 345, 379, 420, 424, 473, 493, 526, 563, 588, 733, 756, 758, 787, 817, 835, 849, 863, 888, 899, 902, 905, 913, 953, 975, 982, 1002, 1019, 1044, 1050, 1058, 1062, 1081, 1101, 1119, 1125, 1128, 1138, 1159, 1166, 1188, 1194, 1205, 1225, 1239, 1255, 1257, 1281, 1295, 1306, 1321, 1326, 1333, 1335, 1339, 1356, 1359, 1361, 1374, 1382, 1391, 1395, 1401, 1407, 1414, 1417, 1425, 1447, 1474, 1483, 1489, 1490, 1493, 1494, 1497, 1498, 1503, 1505, 1508, 1509, 1520, 1650, 2986, 2992, 3007, 3011, 3012, 3014, 3015, 3018, 3021, 3025, 3034, 3036, 3039, 3043, 3058, 3062, 3064, 3067, 3068, 3070, 3080, 3082, 3087, 3109, 3120, 3123, 3141, 3504, 3590
Zero-point energy: 264.3 kcal/mol
Entropy at 298.15 K (vibrations below 60 cm^-1 counted as 60): 618.4 J/(mol K)
Rotational constants (GHz): 0.728, 0.161, 0.153